Computed tautomeric equilibria (gas phase, 298.15 K, ±0.4 kcal/mol)

tautomer A: tautomer B, ΔH (A to B) (kcal/mol), ΔG (A to B) (kcal/mol), B at equilibrium (%)
CCCC(=CO)CC=O: CCCC(C=O)CC=O, -6.9, -7.8, >99
CCCC(C=CO)=CO: CCCC(C=O)CC=O, -10.0, -10.8, >99
CCCC(C=O)C=CO: CCCC(C=O)CC=O, -8.0, -9.1, >99